Calculated bond dissociation enthalpies (isolated molecules, 298.15 K, ±0.6 kcal/mol)

**COC(=O)c1cccc(S(=O)(=O)NCN(C)C)c1**

bond: radicals formed | bond dissociation enthalpy (kcal/mol)
- C-H: COC(=O)c1[c]ccc(S(=O)(=O)NCN(C)C)c1 + hydrogen atom, [H] | 115.3
- C-H: COC(=O)c1[c]c(S(=O)(=O)NCN(C)C)ccc1 + hydrogen atom, [H] | 114.8
- C-H: COC(=O)c1cc[c]c(S(=O)(=O)NCN(C)C)c1 + hydrogen atom, [H] | 114.3
- C-H: COC(=O)c1c[c]cc(S(=O)(=O)NCN(C)C)c1 + hydrogen atom, [H] | 113.4
- C-C: CO[C]=O + CN(C)CNS(=O)(=O)c1c[c]ccc1 | 107.6
- N-H: COC(=O)c1cccc(S(=O)(=O)[N]CN(C)C)c1 + hydrogen atom, [H] | 103.4
- C-O: methoxy radical, C[O] + CN(C)CNS(=O)(=O)c1cccc([C]=O)c1 | 100.8
- C-H: [CH2]OC(=O)c1cccc(S(=O)(=O)NCN(C)C)c1 + hydrogen atom, [H] | 99.5
- C-H: [CH2]N(C)CNS(=O)(=O)c1cccc(C(=O)OC)c1 + hydrogen atom, [H] | 92.6
- C-H: COC(=O)c1cccc(S(=O)(=O)N[CH]N(C)C)c1 + hydrogen atom, [H] | 91.4
- C-O: methyl radical, [CH3] + CN(C)CNS(=O)(=O)c1cccc(C([O])=O)c1 | 88.7
- C-S: COC(=O)c1c[c]ccc1 + CN(C)CN[S](=O)=O | 84.6
- C-N: COC(=O)c1cccc(S([NH])(=O)=O)c1 + [CH2]N(C)C | 84.2
- C-N: C[N]CNS(=O)(=O)c1cccc(C(=O)OC)c1 + methyl radical, [CH3] | 78.5
- C-N: [CH2]NS(=O)(=O)c1cccc(C(=O)OC)c1 + C[N]C | 77.7
- N-S: COC(=O)c1cccc([S](=O)=O)c1 + CN(C)C[NH] | 75.0

**COC(=O)c1cccc(S(=O)(=O)NCO)c1**

- C-H: COC(=O)c1[c]c(S(=O)(=O)NCO)ccc1 + hydrogen atom, [H] | 115.4
- C-H: COC(=O)c1cc[c]c(S(=O)(=O)NCO)c1 + hydrogen atom, [H] | 114.8
- C-H: COC(=O)c1[c]ccc(S(=O)(=O)NCO)c1 + hydrogen atom, [H] | 114.5
- C-H: COC(=O)c1c[c]cc(S(=O)(=O)NCO)c1 + hydrogen atom, [H] | 113.6
- O-H: COC(=O)c1cccc(S(=O)(=O)NC[O])c1 + hydrogen atom, [H] | 107.8
- C-C: CO[C]=O + O=S(=O)(NCO)c1c[c]ccc1 | 107.8
- N-H: COC(=O)c1cccc(S(=O)(=O)[N]CO)c1 + hydrogen atom, [H] | 105.3
- C-O: methoxy radical, C[O] + O=[C]c1cccc(S(=O)(=O)NCO)c1 | 101.7
- C-H: [CH2]OC(=O)c1cccc(S(=O)(=O)NCO)c1 + hydrogen atom, [H] | 99.6
- C-H: COC(=O)c1cccc(S(=O)(=O)N[CH]O)c1 + hydrogen atom, [H] | 97.3
- C-O: [CH2]NS(=O)(=O)c1cccc(C(=O)OC)c1 + hydroxyl radical, [OH] | 95.2
- C-N: COC(=O)c1cccc(S([NH])(=O)=O)c1 + [CH2]O | 92.2
- C-O: methyl radical, [CH3] + [O]C(=O)c1cccc(S(=O)(=O)NCO)c1 | 89.1
- C-S: COC(=O)c1c[c]ccc1 + O=[S](=O)NCO | 86.7
- N-S: COC(=O)c1cccc([S](=O)=O)c1 + [NH]CO | 76.0

**COCNS(=O)(=O)c1cccc(C(=O)O)c1**

- C-H: COCNS(=O)(=O)c1[c]c(C(=O)O)ccc1 + hydrogen atom, [H] | 116.1
- C-H: COCNS(=O)(=O)c1cc[c]c(C(=O)O)c1 + hydrogen atom, [H] | 114.7
- C-H: COCNS(=O)(=O)c1[c]ccc(C(=O)O)c1 + hydrogen atom, [H] | 114.5
- C-H: COCNS(=O)(=O)c1c[c]cc(C(=O)O)c1 + hydrogen atom, [H] | 113.6
- O-H: COCNS(=O)(=O)c1cccc(C([O])=O)c1 + hydrogen atom, [H] | 110.1
- C-O: COCNS(=O)(=O)c1cccc([C]=O)c1 + hydroxyl radical, [OH] | 109.9
- C-C: COCNS(=O)(=O)c1c[c]ccc1 + O=[C]O | 107.3
- N-H: COC[N]S(=O)(=O)c1cccc(C(=O)O)c1 + hydrogen atom, [H] | 103.8
- C-H: [CH2]OCNS(=O)(=O)c1cccc(C(=O)O)c1 + hydrogen atom, [H] | 97.8
- C-H: CO[CH]NS(=O)(=O)c1cccc(C(=O)O)c1 + hydrogen atom, [H] | 95.2
- C-N: [CH2]OC + [NH]S(=O)(=O)c1cccc(C(=O)O)c1 | 90.4
- C-S: COCN[S](=O)=O + O=C(O)c1c[c]ccc1 | 85.1
- C-O: methoxy radical, C[O] + [CH2]NS(=O)(=O)c1cccc(C(=O)O)c1 | 84.9
- C-O: methyl radical, [CH3] + [O]CNS(=O)(=O)c1cccc(C(=O)O)c1 | 84.6
- N-S: COC[NH] + O=C(O)c1cccc([S](=O)=O)c1 | 75.5

**COCNS(=O)(=O)c1cccc(C(C)(C)C)c1**

- C-H: COCNS(=O)(=O)c1[c]ccc(C(C)(C)C)c1 + hydrogen atom, [H] | 114.7
- C-H: COCNS(=O)(=O)c1c[c]cc(C(C)(C)C)c1 + hydrogen atom, [H] | 112.9
- C-H: COCNS(=O)(=O)c1[c]c(C(C)(C)C)ccc1 + hydrogen atom, [H] | 112.8
- C-H: COCNS(=O)(=O)c1cc[c]c(C(C)(C)C)c1 + hydrogen atom, [H] | 111.7
- N-H: COC[N]S(=O)(=O)c1cccc(C(C)(C)C)c1 + hydrogen atom, [H] | 102.7
- C-H: [CH2]C(C)(C)c1cccc(S(=O)(=O)NCOC)c1 + hydrogen atom, [H] | 102.3
- C-C: COCNS(=O)(=O)c1c[c]ccc1 + tert-butyl radical, C[C](C)C | 99.7
- C-H: [CH2]OCNS(=O)(=O)c1cccc(C(C)(C)C)c1 + hydrogen atom, [H] | 97.6
- C-H: CO[CH]NS(=O)(=O)c1cccc(C(C)(C)C)c1 + hydrogen atom, [H] | 94.2
- C-N: [CH2]OC + CC(C)(C)c1cccc(S([NH])(=O)=O)c1 | 89.4
- C-S: COCN[S](=O)=O + CC(C)(C)c1c[c]ccc1 | 85.5
- C-O: methoxy radical, C[O] + [CH2]NS(=O)(=O)c1cccc(C(C)(C)C)c1 | 84.2
- C-O: methyl radical, [CH3] + CC(C)(C)c1cccc(S(=O)(=O)NC[O])c1 | 83.6
- C-C: COCNS(=O)(=O)c1cccc([C](C)C)c1 + methyl radical, [CH3] | 76.1
- N-S: COC[NH] + CC(C)(C)c1cccc([S](=O)=O)c1 | 74.3

**COCNS(=O)(=O)c1cccc(C)c1**

- C-H: COCNS(=O)(=O)c1[c]c(C)ccc1 + hydrogen atom, [H] | 114.8
- C-H: COCNS(=O)(=O)c1[c]ccc(C)c1 + hydrogen atom, [H] | 114.7
- C-H: COCNS(=O)(=O)c1c[c]cc(C)c1 + hydrogen atom, [H] | 112.9
- C-H: COCNS(=O)(=O)c1cc[c]c(C)c1 + hydrogen atom, [H] | 112.8
- C-C: COCNS(=O)(=O)c1c[c]ccc1 + methyl radical, [CH3] | 104.8
- N-H: COC[N]S(=O)(=O)c1cccc(C)c1 + hydrogen atom, [H] | 103.3
- C-H: [CH2]OCNS(=O)(=O)c1cccc(C)c1 + hydrogen atom, [H] | 98.4
- C-H: CO[CH]NS(=O)(=O)c1cccc(C)c1 + hydrogen atom, [H] | 96.4
- C-H: [CH2]c1cccc(S(=O)(=O)NCOC)c1 + hydrogen atom, [H] | 90.7
- C-N: [CH2]OC + Cc1cccc(S([NH])(=O)=O)c1 | 90.0
- C-S: COCN[S](=O)=O + Cc1c[c]ccc1 | 85.8
- C-O: methoxy radical, C[O] + [CH2]NS(=O)(=O)c1cccc(C)c1 | 84.8
- C-O: methyl radical, [CH3] + Cc1cccc(S(=O)(=O)NC[O])c1 | 84.5
- N-S: COC[NH] + Cc1cccc([S](=O)=O)c1 | 74.9

**COCNS(=O)(=O)c1cccc(CN)c1**

- C-H: COCNS(=O)(=O)c1[c]ccc(CN)c1 + hydrogen atom, [H] | 114.3
- C-H: COCNS(=O)(=O)c1cc[c]c(CN)c1 + hydrogen atom, [H] | 114.0
- C-H: COCNS(=O)(=O)c1[c]c(CN)ccc1 + hydrogen atom, [H] | 113.9
- C-H: COCNS(=O)(=O)c1c[c]cc(CN)c1 + hydrogen atom, [H] | 112.8
- N-H: COC[N]S(=O)(=O)c1cccc(CN)c1 + hydrogen atom, [H] | 104.1
- N-H: COCNS(=O)(=O)c1cccc(C[NH])c1 + hydrogen atom, [H] | 100.1
- C-H: [CH2]OCNS(=O)(=O)c1cccc(CN)c1 + hydrogen atom, [H] | 96.7
- C-C: COCNS(=O)(=O)c1c[c]ccc1 + [CH2]N | 96.1
- C-H: CO[CH]NS(=O)(=O)c1cccc(CN)c1 + hydrogen atom, [H] | 95.9
- C-N: [CH2]OC + [NH]S(=O)(=O)c1cccc(CN)c1 | 89.7
- C-S: COCN[S](=O)=O + NCc1c[c]ccc1 | 85.2
- C-O: methyl radical, [CH3] + NCc1cccc(S(=O)(=O)NC[O])c1 | 85.2
- C-O: methoxy radical, C[O] + [CH2]NS(=O)(=O)c1cccc(CN)c1 | 84.1
- C-H: COCNS(=O)(=O)c1cccc([CH]N)c1 + hydrogen atom, [H] | 79.6
- N-S: COC[NH] + NCc1cccc([S](=O)=O)c1 | 74.1
- C-N: [CH2]c1cccc(S(=O)(=O)NCOC)c1 + amino radical, [NH2] | 73.6